Enthalpies of isomers (computed, isolated molecules, 298.15 K)

C6H9Cl (±0.17 kcal/mol)

isomer: ΔH relative to the lowest isomer listed (kcal/mol)
Cl/C=C\CC1CC1: 0.0
Cl/C=C/CC1CC1: 0.3

C15H22F5NOS (±0.3 kcal/mol)

C=C[C@@H]1[C@@H](C(F)F)CC[C@]2(OC(F)(F)F)C[C@H](C)CSN[C@@]12C: 0.0
C=C[C@@H]1[C@@H](C(F)F)CC[C@]2(OC(F)(F)F)C[C@@H](C)CSN[C@]12C: 0.5
C=C[C@@H]1[C@@H](C(F)F)CC[C@@]2(OC(F)(F)F)C[C@@H](C)CSN[C@@]12C: 2.7
C=C[C@@H]1[C@@H](C(F)F)CC[C@@]2(OC(F)(F)F)C[C@@H](C)CSN[C@]12C: 5.0

C7H8F3NO (±0.5 kcal/mol)

C=CC[C@@H](C#N)COC(F)(F)F: 0.0
C=CCC[C@@H](C#N)OC(F)(F)F: 2.8
N#C[C@@H](COC(F)(F)F)C1CC1: 5.6

C8H12ClFO2 (±0.2 kcal/mol)

COC(=O)[C@@H]1C[C@@H](F)CC[C@@H]1Cl: 0.0
COC(=O)[C@@H]1C[C@@H](F)CC[C@H]1Cl: 0.6
COC(=O)[C@@H]1C[C@H](F)CC[C@H]1Cl: 1.3
COC(=O)[C@@H]1C[C@H](F)CC[C@@H]1Cl: 1.5